Tautomeric equilibria, computed (isolated molecules, 298.15 K, ±1.9 kJ/mol)

tautomer A: tautomer B | ΔH (A to B) (kJ/mol) | ΔG (A to B) (kJ/mol)
N#CC1=CC([N+](=O)[O-])N=N1: N#Cc1cc([N+](=O)[O-])n[nH]1 | -131 | -129
N#Cc1cc([N+](=O)[O-])[nH]n1: N#Cc1cc([N+](=O)[O-])n[nH]1 | 4 | 3
N#CC1=CC(=[N+]([O-])O)N=N1: N#Cc1cc([N+](=O)[O-])n[nH]1 | -98 | -99